**Calculated isomers (isolated molecules, 298.15 K)**

**C8H14N4O2S2 (±1.1 kJ/mol)**

isomer	ΔH relative to the lowest isomer listed (kJ/mol)
OC[C@@H]1C[C@@H](NCSc2nnns2)CCO1	12.4
OC[C@@H]1C[C@H](NCSc2nnns2)CCO1	0.0

**C10H19NO2 (±1 kJ/mol)**

isomer	ΔH relative to the lowest isomer listed (kJ/mol)
COC(=O)[C@H]1CC[C@@H](N(C)C)CC1	0.8
COC(=O)[C@H]1CC[C@H](N(C)C)CC1	0.0

**C4H4ClNO4 (±1.9 kJ/mol)**

isomer	ΔH relative to the lowest isomer listed (kJ/mol)
O=C[C@@]1(Cl)C[C@]1(O)[N+](=O)[O-]	150.5
O=C(CCl)CC(=O)[N+](=O)[O-]	55.4
O=C(Cl)CCC(=O)[N+](=O)[O-]	13.2
O=C1O[C@@H]([N+](=O)[O-])C[C@@H]1Cl	0.0

**C6H12N2O (±0.8 kJ/mol)**

isomer	ΔH relative to the lowest isomer listed (kJ/mol)
O/N=C\C1CCNCC1	3.6
O/N=C/C1CCNCC1	0.0